Computed acidities (isolated molecules, 298.15 K, from a machine-learned potential, ±3 kJ/mol)

**Nc1ccc(C2CCC(C3CCC3)C2=O)cc1**

ion formed: atom; deprotonation enthalpy (kJ/mol)
Nc1ccc([C-]2CCC(C3CCC3)C2=O)cc1: C; 1460
Nc1ccc(C2CC[C-](C3CCC3)C2=O)cc1: C; 1501
[NH-]c1ccc(C2CCC(C3CCC3)C2=O)cc1: N; 1511

**Oc1ccnc(-c2ccccc2)c1**

[O-]c1ccnc(-c2ccccc2)c1: O; 1407